Reaction enthalpies from bond strengths (calculated, gas phase, 298.15 K, bond dissociation enthalpies in kcal/mol, ±0.5 kcal/mol)

CCc1cc(O)no1 + Cl (hydrogen chloride) -> Oc1cc(CCCl)on1 + [H][H] (hydrogen): ΔH 16.5 kcal/mol
  broken: C-H in CCc1cc(O)no1 102.4, Cl-H in Cl (hydrogen chloride) 103.0
  formed: C-Cl in Oc1cc(CCCl)on1 84.8, H-H in [H][H] (hydrogen) 104.1